Geometry and vibrations (computed, gas phase, Å, at the energy minimum)

C=CCc1ccc([C@H]2CO2)[nH]1, C9H11NO:

Vibrational wavenumbers, cm⁻¹: 39, 65, 84, 118, 139, 187, 290, 360, 410, 417, 457, 563, 578, 641, 669, 689, 770, 788, 836, 847, 888, 913, 940, 951, 981, 1008, 1023, 1037, 1055, 1101, 1120, 1152, 1174, 1199, 1231, 1262, 1279, 1290, 1317, 1333, 1402, 1452, 1457, 1475, 1486, 1524, 1569, 1640, 1690, 3030, 3086, 3109, 3140, 3155, 3156, 3207, 3236, 3243, 3257, 3642
Zero-point energy: 4.969 eV
Entropy at 298.15 K (vibrations below 60 cm^-1 counted as 60): 425.4 J/(mol K)
Rotational constants (GHz): 1.775, 0.737, 0.553

22
C9H11NO
H -0.012 -3.363 -0.483
C 0.153 3.295 -0.974
C 1.197 1.101 -1.570
H -0.719 1.924 -2.295
C 0.680 -0.173 -0.985
H 0.985 3.538 -0.325
H 1.316 -1.809 -2.280
C 0.128 2.151 -1.656
C 0.791 -1.479 -1.400
C -0.822 -1.142 3.014
H -1.735 -2.659 1.722
O -1.909 -0.606 2.252
H 2.028 1.486 -0.974
C 0.096 -2.292 -0.461
H 0.054 -0.507 3.067
N -0.042 -0.175 0.181
H -0.646 4.017 -1.051
C -0.413 -1.454 0.500
H -1.111 -1.643 3.929
C -1.186 -1.726 1.719
H 1.587 0.876 -2.563
H -0.418 0.642 0.632

C=CCc1ccc(C=O)[nH]1, C8H9NO:

Vibrational wavenumbers, cm⁻¹: 44, 69, 123, 148, 179, 259, 331, 384, 416, 505, 585, 604, 637, 671, 746, 786, 802, 873, 914, 946, 953, 1006, 1008, 1021, 1024, 1057, 1124, 1197, 1231, 1273, 1303, 1323, 1341, 1389, 1455, 1466, 1471, 1486, 1534, 1611, 1693, 1716, 2970, 3036, 3088, 3142, 3159, 3238, 3246, 3260, 3637
Zero-point energy: 4.183 eV
Entropy at 298.15 K (vibrations below 60 cm^-1 counted as 60): 403.3 J/(mol K)
Rotational constants (GHz): 2.204, 0.890, 0.652

19
C8H9NO
H 3.903 -0.613 -0.564
C -2.144 0.513 -2.286
H -3.265 1.299 0.347
H 1.043 -0.146 2.384
C 2.220 -0.106 0.598
C 3.040 -0.959 -0.015
H 2.410 0.959 0.536
C -1.383 0.569 1.307
H 0.963 -1.613 1.420
C 0.998 -0.523 1.362
H -1.522 0.752 2.358
O -1.482 0.125 -3.232
H -3.147 0.946 -2.429
C -0.257 -0.003 0.737
C -2.289 0.851 0.263
C -1.690 0.448 -0.918
H 0.194 -0.403 -1.291
N -0.461 -0.068 -0.604
H 2.871 -2.027 0.028